## Deprotonation enthalpies (computed, isolated molecules, 298.15 K, machine-learned potential, ±0.5 kcal/mol)

### NC(=O)C(CCCl)Cc1ccccc1

ion formed: atom | deprotonation enthalpy (kcal/mol)
- [NH-]C(=O)C(CCCl)Cc1ccccc1: N | 352.7
- NC(=O)[C-](CCCl)Cc1ccccc1: C | 364.7

### NC(=O)C(CS)CCCc1ccccc1

- NC(=O)C(C[S-])CCCc1ccccc1: S | 337.0
- [NH-]C(=O)C(CS)CCCc1ccccc1: N | 353.3
- NC(=O)[C-](CS)CCCc1ccccc1: C | 363.7

### NC(=O)CC(Br)CCBr

- [NH-]C(=O)CC(Br)CCBr: N | 347.8

### NC(=O)CC(Cl)CCC(F)(F)F

- [NH-]C(=O)CC(Cl)CCC(F)(F)F: N | 346.4

### NC(=O)CC(O)CCBr

- [NH-]C(=O)CC(O)CCBr: N | 346.8
- NC(=O)CC([O-])CCBr: O | 349.2
- NC(=O)[CH-]C(O)CCBr: C | 361.7

### NC(=O)CCC(N)CCO

- [NH-]C(=O)CCC(N)CCO: N | 351.8
- NC(=O)CCC(N)CC[O-]: O | 353.4
- NC(=O)[CH-]CC(N)CCO: C | 363.8

### NC(CCC1CC1)Cc1ccccc1

- [NH-]C(CCC1CC1)Cc1ccccc1: N | 388.5

### NCC(CCF)CC(N)=O

- [NH-]C(=O)CC(CN)CCF: N | 354.5
- NCC([CH-]C(N)=O)CCF: C | 368.7